Relaxed molecules, calculated positions (Å). Atoms in no particular order

atom,x (Å),y (Å),z (Å)
N1,-1.83,0.10,0.62
H2,-2.49,0.30,1.36
H3,-2.25,0.44,-0.24
C4,0.78,-1.15,-0.24
H5,-0.22,0.49,1.86
C6,0.45,0.31,-0.15
H7,0.55,-1.50,-1.25
C8,-0.56,0.78,0.86
H9,2.16,1.39,-2.31
O10,1.86,0.63,-1.81
O11,0.15,-1.92,0.76
H12,-0.79,-1.67,0.74
N13,0.94,1.21,-0.91
H14,1.86,-1.28,-0.11
H15,-0.61,1.87,0.82

SMILES: NC/C(CO)=N/O


atom,x (Å),y (Å),z (Å)
C1,2.15,1.54,0.72
N2,-0.57,-2.32,-0.64
C3,-0.71,-1.89,-1.91
H4,-0.48,1.23,2.91
C5,-0.31,-0.44,-2.18
H6,0.32,-0.44,-3.06
O7,0.90,2.11,0.32
C8,-1.17,0.67,2.27
O9,-0.49,0.17,1.12
H10,2.65,1.09,-0.14
H11,2.00,0.78,1.49
H12,-1.22,0.12,-2.40
O13,0.41,0.16,-1.11
H14,-2.00,1.32,1.98
P15,-0.34,1.22,-0.14
H16,-0.31,-1.69,0.09
H17,-0.89,-3.25,-0.43
O18,-1.13,-2.56,-2.83
H19,2.75,2.35,1.12
H20,-1.56,-0.18,2.82

SMILES: COP(OC)OCC(N)=O


atom,x (Å),y (Å),z (Å)
H1,2.38,-1.46,0.74
H2,-0.75,-0.52,-1.14
C3,-1.36,3.04,0.12
H4,2.28,-0.01,1.73
H5,-1.06,-2.52,-2.47
C6,-0.26,-2.99,-1.92
C7,-1.81,3.53,-1.14
C8,-1.29,2.69,-2.07
H9,1.89,-2.03,3.13
C10,0.13,1.07,0.80
H11,-1.55,3.43,1.10
C12,1.70,-0.84,1.32
H13,0.44,-1.02,3.07
H14,0.00,-4.01,-2.19
C15,0.39,-2.34,-0.94
H16,-2.42,4.39,-1.33
C17,0.05,-0.98,-0.57
H18,-1.34,2.67,-3.14
C19,1.10,-1.64,2.48
C20,0.63,-0.27,0.42
C21,-0.61,1.93,-0.14
H22,0.53,-2.49,2.10
H23,1.18,-2.84,-0.41
O24,0.31,1.49,1.93
O25,-0.56,1.71,-1.49

SMILES: C=C/C=C(\CC)C(=O)c1ccco1


atom,x (Å),y (Å),z (Å)
H1,-0.91,-0.32,3.18
C2,0.10,1.75,-0.99
H3,-0.13,-1.03,1.77
H4,2.07,-0.02,-1.40
H5,-0.71,3.43,-0.01
H6,-1.90,2.24,-0.53
H7,0.07,1.59,1.70
H8,-1.48,2.34,2.00
C9,-1.09,-0.71,2.18
C10,-1.66,0.37,1.30
C11,1.97,-2.69,-1.12
C12,-0.91,2.37,-0.07
O13,1.46,-2.12,0.08
S14,1.02,2.58,-2.06
H15,1.79,-3.75,-1.24
H16,-0.15,-2.16,-1.29
H17,-1.77,-1.55,2.23
C18,1.05,-0.35,-1.60
C19,-0.93,1.70,1.30
H20,0.82,-0.21,-2.65
O21,0.14,0.43,-0.81
O22,-2.65,0.20,0.63
H23,2.96,-2.34,-1.41
C24,0.85,-1.76,-1.16

SMILES: CC(=O)CCC(=S)OC[C@H]1CO1


atom,x (Å),y (Å),z (Å)
H1,1.94,0.39,0.35
H2,3.79,-2.37,-0.65
H3,1.90,-2.88,-1.98
H4,0.60,-3.63,-1.05
H5,0.45,-1.96,-1.57
H6,3.59,-1.79,1.09
C7,-0.70,3.56,-1.50
C8,-3.07,3.75,-1.27
H9,-0.63,-3.44,0.93
H10,1.48,2.44,-0.64
C11,1.81,-2.24,0.06
H12,1.55,-1.58,2.06
C13,-1.88,2.07,-0.03
H14,-1.91,1.27,0.69
H15,-0.54,-4.37,3.18
C16,0.93,-1.90,1.23
H17,0.23,3.90,-1.94
C18,0.10,-3.55,2.90
C19,-3.08,2.70,-0.36
Cl20,-4.56,4.54,-1.68
C21,3.14,-2.12,0.17
C22,1.15,-2.71,-1.21
S23,-0.22,-0.52,0.84
C24,0.90,0.68,0.25
C25,-0.67,2.48,-0.60
C26,0.06,-3.03,1.67
H27,-4.01,2.38,0.09
C28,-1.88,4.19,-1.84
C29,0.62,1.86,-0.32
H30,0.77,-3.15,3.65
H31,-1.89,5.02,-2.53

SMILES: C=C[C@H](S/C=C\c1ccc(Cl)cc1)C(=C)C


atom,x (Å),y (Å),z (Å)
C1,-0.16,-1.32,0.90
H2,1.69,1.87,0.00
H3,0.07,-4.82,1.32
C4,0.03,-3.74,1.40
H5,-0.24,0.83,0.99
H6,1.78,3.64,0.14
C7,1.43,2.81,-0.48
C8,-0.32,-0.01,0.30
H9,1.90,2.87,-1.46
H10,-1.35,2.68,-3.26
S11,-0.36,3.00,-0.63
S12,-0.20,-2.79,0.00
H13,0.27,-3.38,3.51
C14,-0.57,0.23,-0.99
H15,0.07,-0.81,2.98
C16,-0.74,1.55,-1.58
H17,-0.68,-0.60,-1.68
H18,-1.54,0.84,-3.40
C19,0.13,-2.97,2.52
C20,-1.23,1.70,-2.82
C21,0.02,-1.59,2.24

SMILES: C=C(/C=C/c1cccs1)SC